Bonds broken and formed, computed (isolated molecules, 298.15 K, bond dissociation enthalpies in kJ/mol, ±2 kJ/mol):

fluoromethylbenzene (FCc1ccccc1) + chloromethane (CCl) -> Cc1cccc(CF)c1 + hydrogen chloride (Cl); broken C-H in fluoromethylbenzene (FCc1ccccc1) 471.4, C-Cl in chloromethane (CCl) 349.7; formed C-C in Cc1cccc(CF)c1 432.0, H-Cl in hydrogen chloride (Cl) 431.1; ΔH 821.1 - 863.1 = -42.0 kJ/mol